# Bond lengths and angles, calculated (gas phase, atoms numbered as in the SMILES, hydrogens last)

## OCC[C@@]1(NO)CO[C@@H](C(F)F)O1

| bond | length (Å) |
| --- | --- |
| O1-C2 | 1.424 |
| C2-C3 | 1.522 |
| C3-C4 | 1.516 |
| C4-N5 | 1.470 |
| N5-O6 | 1.433 |
| C4-C7 | 1.524 |
| C7-O8 | 1.429 |
| O8-C9 | 1.398 |
| C9-C10 | 1.524 |
| C10-F11 | 1.356 |
| C10-F12 | 1.352 |
| C9-O13 | 1.406 |
| O13-C4 | 1.422 |

| angle | value (degrees) |
| --- | --- |
| O1-C2-C3 | 113.0 |
| C2-C3-C4 | 114.0 |
| C3-C4-N5 | 110.6 |
| C3-C4-C7 | 114.0 |
| C3-C4-O13 | 110.6 |
| N5-C4-C7 | 112.8 |
| N5-C4-O13 | 104.7 |
| C7-C4-O13 | 103.4 |
| C4-N5-O6 | 107.8 |
| C4-C7-O8 | 102.7 |
| C7-O8-C9 | 105.8 |
| O8-C9-C10 | 111.1 |
| O8-C9-O13 | 108.1 |
| C10-C9-O13 | 110.0 |

## OCC[C@@]1(NO)CO[C@H](C(F)F)O1

| bond | length (Å) |
| --- | --- |
| O1-C2 | 1.421 |
| C2-C3 | 1.523 |
| C3-C4 | 1.516 |
| C4-N5 | 1.468 |
| N5-O6 | 1.433 |
| C4-C7 | 1.523 |
| C7-O8 | 1.424 |
| O8-C9 | 1.398 |
| C9-C10 | 1.518 |
| C10-F11 | 1.351 |
| C10-F12 | 1.352 |
| C9-O13 | 1.410 |
| O13-C4 | 1.422 |

| angle | value (degrees) |
| --- | --- |
| O1-C2-C3 | 112.8 |
| C2-C3-C4 | 113.7 |
| C3-C4-N5 | 110.5 |
| C3-C4-C7 | 114.5 |
| C3-C4-O13 | 110.1 |
| N5-C4-C7 | 113.0 |
| N5-C4-O13 | 105.7 |
| C7-C4-O13 | 102.3 |
| C4-N5-O6 | 107.6 |
| C4-C7-O8 | 102.3 |
| C7-O8-C9 | 105.1 |
| O8-C9-C10 | 107.8 |
| O8-C9-O13 | 108.0 |
| C10-C9-O13 | 111.3 |

## OCC[C@@]1(Nc2ccc3nsnc3c2)CCNCN[C@@H]1/C=N\O

| bond | length (Å) |
| --- | --- |
| O1-C2 | 1.424 |
| C2-C3 | 1.517 |
| C3-C4 | 1.547 |
| C4-N5 | 1.460 |
| N5-C6 | 1.380 |
| C6:C7 | 1.443 |
| C7:C8 | 1.360 |
| C8:C9 | 1.422 |
| C9:N10 | 1.338 |
| N10:S11 | 1.613 |
| S11:N12 | 1.616 |
| N12:C13 | 1.343 |
| C13:C14 | 1.417 |
| C4-C15 | 1.547 |
| C15-C16 | 1.531 |
| C16-N17 | 1.462 |
| N17-C18 | 1.434 |
| C18-N19 | 1.469 |
| N19-C20 | 1.463 |
| C20-C21 | 1.501 |
| C21=N22 | 1.276 |
| N22-O23 | 1.402 |
| C20-C4 | 1.558 |
| C14:C6 | 1.376 |
| C13:C9 | 1.432 |

| angle | value (degrees) |
| --- | --- |
| O1-C2-C3 | 105.8 |
| C2-C3-C4 | 115.9 |
| C3-C4-N5 | 112.7 |
| C3-C4-C15 | 108.4 |
| C3-C4-C20 | 108.1 |
| N5-C4-C15 | 113.5 |
| N5-C4-C20 | 105.6 |
| C15-C4-C20 | 108.3 |
| C4-N5-C6 | 125.0 |
| N5-C6-C7 | 115.3 |
| N5-C6-C14 | 124.6 |
| C7-C6-C14 | 120.0 |
| C6-C7-C8 | 122.9 |
| C7-C8-C9 | 118.0 |

## OCC[C@@]1(Nc2ccc3nsnc3c2)CCNCN[C@H]1/C=N/O

| bond | length (Å) |
| --- | --- |
| O1-C2 | 1.422 |
| C2-C3 | 1.514 |
| C3-C4 | 1.537 |
| C4-N5 | 1.465 |
| N5-C6 | 1.383 |
| C6:C7 | 1.445 |
| C7:C8 | 1.359 |
| C8:C9 | 1.422 |
| C9:N10 | 1.338 |
| N10:S11 | 1.614 |
| S11:N12 | 1.616 |
| N12:C13 | 1.343 |
| C13:C14 | 1.418 |
| C4-C15 | 1.536 |
| C15-C16 | 1.527 |
| C16-N17 | 1.456 |
| N17-C18 | 1.440 |
| C18-N19 | 1.469 |
| N19-C20 | 1.467 |
| C20-C21 | 1.502 |
| C21=N22 | 1.274 |
| N22-O23 | 1.399 |
| C20-C4 | 1.556 |
| C14:C6 | 1.377 |
| C13:C9 | 1.432 |

| angle | value (degrees) |
| --- | --- |
| O1-C2-C3 | 106.4 |
| C2-C3-C4 | 114.8 |
| C3-C4-N5 | 112.4 |
| C3-C4-C15 | 109.0 |
| C3-C4-C20 | 108.5 |
| N5-C4-C15 | 111.0 |
| N5-C4-C20 | 103.0 |
| C15-C4-C20 | 112.9 |
| C4-N5-C6 | 125.9 |
| N5-C6-C7 | 114.9 |
| N5-C6-C14 | 125.3 |
| C7-C6-C14 | 119.7 |
| C6-C7-C8 | 123.1 |
| C7-C8-C9 | 118.0 |

## OCC[C@@]1(O)CCC[C@H](O)C1

| bond | length (Å) |
| --- | --- |
| O1-C2 | 1.430 |
| C2-C3 | 1.514 |
| C3-C4 | 1.530 |
| C4-O5 | 1.439 |
| C4-C6 | 1.525 |
| C6-C7 | 1.524 |
| C7-C8 | 1.524 |
| C8-C9 | 1.525 |
| C9-O10 | 1.420 |
| C9-C11 | 1.529 |
| C11-C4 | 1.532 |

| angle | value (degrees) |
| --- | --- |
| O1-C2-C3 | 108.3 |
| C2-C3-C4 | 115.7 |
| C3-C4-O5 | 109.7 |
| C3-C4-C6 | 109.4 |
| C3-C4-C11 | 112.2 |
| O5-C4-C6 | 105.8 |
| O5-C4-C11 | 109.6 |
| C6-C4-C11 | 110.0 |
| C4-C6-C7 | 112.1 |
| C6-C7-C8 | 110.6 |
| C7-C8-C9 | 111.3 |
| C8-C9-O10 | 111.3 |
| C8-C9-C11 | 111.0 |
| O10-C9-C11 | 111.2 |

## OCC[C@@]1(O)CCSCO1

| bond | length (Å) |
| --- | --- |
| O1-C2 | 1.433 |
| C2-C3 | 1.513 |
| C3-C4 | 1.524 |
| C4-O5 | 1.402 |
| C4-C6 | 1.525 |
| C6-C7 | 1.521 |
| C7-S8 | 1.810 |
| S8-C9 | 1.805 |
| C9-O10 | 1.409 |
| O10-C4 | 1.426 |

| angle | value (degrees) |
| --- | --- |
| O1-C2-C3 | 108.2 |
| C2-C3-C4 | 113.9 |
| C3-C4-O5 | 112.0 |
| C3-C4-C6 | 111.1 |
| C3-C4-O10 | 105.0 |
| O5-C4-C6 | 106.9 |
| O5-C4-O10 | 110.9 |
| C6-C4-O10 | 111.2 |
| C4-C6-C7 | 112.6 |
| C6-C7-S8 | 110.3 |
| C7-S8-C9 | 94.7 |
| S8-C9-O10 | 113.3 |
| C9-O10-C4 | 114.0 |